# Bond lengths and angles, calculated (isolated molecules, atoms numbered as in the SMILES, hydrogens last)

## C#CN1C[C@H](S[C@H]2CCCO[C@H]2CF)C[C@@H]1NC

{"bond": "C1#C2", "length_angstrom": 1.209}
{"bond": "C2-N3", "length_angstrom": 1.336}
{"bond": "N3-C4", "length_angstrom": 1.455}
{"bond": "C4-C5", "length_angstrom": 1.525}
{"bond": "C5-S6", "length_angstrom": 1.803}
{"bond": "S6-C7", "length_angstrom": 1.817}
{"bond": "C7-C8", "length_angstrom": 1.528}
{"bond": "C8-C9", "length_angstrom": 1.526}
{"bond": "C9-C10", "length_angstrom": 1.517}
{"bond": "C10-O11", "length_angstrom": 1.420}
{"bond": "O11-C12", "length_angstrom": 1.419}
{"bond": "C12-C13", "length_angstrom": 1.518}
{"bond": "C13-F14", "length_angstrom": 1.384}
{"bond": "C5-C15", "length_angstrom": 1.531}
{"bond": "C15-C16", "length_angstrom": 1.536}
{"bond": "C16-N17", "length_angstrom": 1.441}
{"bond": "N17-C18", "length_angstrom": 1.459}
{"bond": "C16-N3", "length_angstrom": 1.484}
{"bond": "C12-C7", "length_angstrom": 1.536}

{"angle": "C1-C2-N3", "value_degrees": 178.2}
{"angle": "C2-N3-C4", "value_degrees": 121.5}
{"angle": "C2-N3-C16", "value_degrees": 119.8}
{"angle": "C4-N3-C16", "value_degrees": 111.6}
{"angle": "N3-C4-C5", "value_degrees": 100.8}
{"angle": "C4-C5-S6", "value_degrees": 116.3}
{"angle": "C4-C5-C15", "value_degrees": 103.0}
{"angle": "S6-C5-C15", "value_degrees": 109.7}
{"angle": "C5-S6-C7", "value_degrees": 101.4}
{"angle": "S6-C7-C8", "value_degrees": 110.1}
{"angle": "S6-C7-C12", "value_degrees": 114.3}
{"angle": "C8-C7-C12", "value_degrees": 110.8}
{"angle": "C7-C8-C9", "value_degrees": 109.4}
{"angle": "C8-C9-C10", "value_degrees": 110.7}

## C#CN1C[C@H](S[C@H]2CCCO[C@@H]2CF)C[C@H]1NC

{"bond": "C1#C2", "length_angstrom": 1.210}
{"bond": "C2-N3", "length_angstrom": 1.337}
{"bond": "N3-C4", "length_angstrom": 1.465}
{"bond": "C4-C5", "length_angstrom": 1.532}
{"bond": "C5-S6", "length_angstrom": 1.816}
{"bond": "S6-C7", "length_angstrom": 1.824}
{"bond": "C7-C8", "length_angstrom": 1.527}
{"bond": "C8-C9", "length_angstrom": 1.523}
{"bond": "C9-C10", "length_angstrom": 1.514}
{"bond": "C10-O11", "length_angstrom": 1.418}
{"bond": "O11-C12", "length_angstrom": 1.415}
{"bond": "C12-C13", "length_angstrom": 1.508}
{"bond": "C13-F14", "length_angstrom": 1.390}
{"bond": "C5-C15", "length_angstrom": 1.532}
{"bond": "C15-C16", "length_angstrom": 1.531}
{"bond": "C16-N17", "length_angstrom": 1.435}
{"bond": "N17-C18", "length_angstrom": 1.457}
{"bond": "C16-N3", "length_angstrom": 1.489}
{"bond": "C12-C7", "length_angstrom": 1.533}

{"angle": "C1-C2-N3", "value_degrees": 178.9}
{"angle": "C2-N3-C4", "value_degrees": 119.7}
{"angle": "C2-N3-C16", "value_degrees": 119.6}
{"angle": "C4-N3-C16", "value_degrees": 111.9}
{"angle": "N3-C4-C5", "value_degrees": 104.8}
{"angle": "C4-C5-S6", "value_degrees": 115.4}
{"angle": "C4-C5-C15", "value_degrees": 103.0}
{"angle": "S6-C5-C15", "value_degrees": 116.8}
{"angle": "C5-S6-C7", "value_degrees": 105.7}
{"angle": "S6-C7-C8", "value_degrees": 110.4}
{"angle": "S6-C7-C12", "value_degrees": 109.4}
{"angle": "C8-C7-C12", "value_degrees": 110.2}
{"angle": "C7-C8-C9", "value_degrees": 110.5}
{"angle": "C8-C9-C10", "value_degrees": 109.5}

## C#CN1C[C@H](S[C@H]2CCCO[C@@H]2CF)C[C@@H]1NC

{"bond": "C1#C2", "length_angstrom": 1.210}
{"bond": "C2-N3", "length_angstrom": 1.336}
{"bond": "N3-C4", "length_angstrom": 1.464}
{"bond": "C4-C5", "length_angstrom": 1.532}
{"bond": "C5-S6", "length_angstrom": 1.806}
{"bond": "S6-C7", "length_angstrom": 1.816}
{"bond": "C7-C8", "length_angstrom": 1.527}
{"bond": "C8-C9", "length_angstrom": 1.524}
{"bond": "C9-C10", "length_angstrom": 1.515}
{"bond": "C10-O11", "length_angstrom": 1.418}
{"bond": "O11-C12", "length_angstrom": 1.415}
{"bond": "C12-C13", "length_angstrom": 1.506}
{"bond": "C13-F14", "length_angstrom": 1.390}
{"bond": "C5-C15", "length_angstrom": 1.524}
{"bond": "C15-C16", "length_angstrom": 1.523}
{"bond": "C16-N17", "length_angstrom": 1.434}
{"bond": "N17-C18", "length_angstrom": 1.458}
{"bond": "C16-N3", "length_angstrom": 1.485}
{"bond": "C12-C7", "length_angstrom": 1.532}

{"angle": "C1-C2-N3", "value_degrees": 177.5}
{"angle": "C2-N3-C4", "value_degrees": 120.5}
{"angle": "C2-N3-C16", "value_degrees": 118.3}
{"angle": "C4-N3-C16", "value_degrees": 112.2}
{"angle": "N3-C4-C5", "value_degrees": 103.3}
{"angle": "C4-C5-S6", "value_degrees": 109.4}
{"angle": "C4-C5-C15", "value_degrees": 103.6}
{"angle": "S6-C5-C15", "value_degrees": 115.8}
{"angle": "C5-S6-C7", "value_degrees": 101.9}
{"angle": "S6-C7-C8", "value_degrees": 108.5}
{"angle": "S6-C7-C12", "value_degrees": 112.0}
{"angle": "C8-C7-C12", "value_degrees": 109.7}
{"angle": "C7-C8-C9", "value_degrees": 110.4}
{"angle": "C8-C9-C10", "value_degrees": 109.8}

## CSc1ccc(Sc2ccc[nH]2)c(CCO)c1CC(F)(F)F

{"bond": "C1-S2", "length_angstrom": 1.807}
{"bond": "S2-C3", "length_angstrom": 1.777}
{"bond": "C3:C4", "length_angstrom": 1.396}
{"bond": "C4:C5", "length_angstrom": 1.379}
{"bond": "C5:C6", "length_angstrom": 1.394}
{"bond": "C6-S7", "length_angstrom": 1.789}
{"bond": "S7-C8", "length_angstrom": 1.742}
{"bond": "C8:C9", "length_angstrom": 1.379}
{"bond": "C9:C10", "length_angstrom": 1.418}
{"bond": "C10:C11", "length_angstrom": 1.376}
{"bond": "C11:N12", "length_angstrom": 1.364}
{"bond": "C6:C13", "length_angstrom": 1.400}
{"bond": "C13-C14", "length_angstrom": 1.510}
{"bond": "C14-C15", "length_angstrom": 1.527}
{"bond": "C15-O16", "length_angstrom": 1.422}
{"bond": "C13:C17", "length_angstrom": 1.413}
{"bond": "C17-C18", "length_angstrom": 1.511}
{"bond": "C18-C19", "length_angstrom": 1.512}
{"bond": "C19-F20", "length_angstrom": 1.336}
{"bond": "C19-F21", "length_angstrom": 1.341}
{"bond": "C19-F22", "length_angstrom": 1.339}
{"bond": "C17:C3", "length_angstrom": 1.403}
{"bond": "N12:C8", "length_angstrom": 1.372}

{"angle": "C1-S2-C3", "value_degrees": 100.1}
{"angle": "S2-C3-C4", "value_degrees": 117.7}
{"angle": "S2-C3-C17", "value_degrees": 122.3}
{"angle": "C4-C3-C17", "value_degrees": 119.9}
{"angle": "C3-C4-C5", "value_degrees": 120.5}
{"angle": "C4-C5-C6", "value_degrees": 120.0}
{"angle": "C5-C6-S7", "value_degrees": 117.5}
{"angle": "C5-C6-C13", "value_degrees": 120.9}
{"angle": "S7-C6-C13", "value_degrees": 121.6}
{"angle": "C6-S7-C8", "value_degrees": 99.5}
{"angle": "S7-C8-C9", "value_degrees": 130.1}
{"angle": "S7-C8-N12", "value_degrees": 121.9}
{"angle": "C9-C8-N12", "value_degrees": 108.0}
{"angle": "C8-C9-C10", "value_degrees": 107.1}